Geometry (computed, gas phase, Å, at the energy minimum)

C(=C/[C@]12CCCC[C@@]13NCCCN[C@@H]3CC2)/N1CCCCSC1, C19H33N3S

56
C19H33N3S
C -1.5505 -0.9166 0.6737
C -0.3800 -0.2645 0.6977
C 0.4393 0.3490 -0.4307
C 0.4406 -0.5656 -1.6543
C 1.0018 -1.9396 -1.2470
C 2.2995 -1.9044 -0.4206
C 2.3486 -0.8225 0.6742
C 1.9276 0.5140 0.0456
N 2.8445 0.8517 -1.0734
C 4.2498 0.9370 -0.6392
C 4.5907 1.9345 0.4811
C 4.0571 1.6290 1.8921
N 2.6057 1.8085 2.1120
C 1.9036 1.8536 0.8442
C 0.4704 2.3791 0.8162
C -0.0258 1.8153 -0.5267
N -2.3533 -1.2580 -0.4369
C -3.2749 -2.3529 -0.1686
C -4.5627 -2.0178 0.5911
C -5.5873 -1.2404 -0.2394
C -5.5430 0.2742 -0.0887
S -3.9054 1.0538 -0.2424
C -2.9226 -0.1658 -1.1854
H -1.9375 -1.2561 1.6308
H -0.0020 -0.1130 1.6997
H 1.0260 -0.1035 -2.4514
H -0.5583 -0.7189 -2.0558
H 0.2291 -2.4426 -0.6654
H 1.1651 -2.5478 -2.1390
H 2.4484 -2.8838 0.0375
H 3.1533 -1.7622 -1.0889
H 3.3548 -0.7866 1.0829
H 1.7007 -1.0903 1.5040
H 2.8127 0.1357 -1.7863
H 4.8222 1.2274 -1.5216
H 4.6409 -0.0403 -0.3235
H 5.6807 1.9070 0.5647
H 4.3368 2.9525 0.1803
H 4.3303 0.6019 2.1415
H 4.5875 2.2636 2.6030
H 2.4567 2.6893 2.5867
H 2.4091 2.5418 0.1670
H -0.1400 2.0134 1.6401
H 0.4543 3.4690 0.8436
H -1.1016 1.9272 -0.6482
H 0.4801 2.3175 -1.3541
H -2.7129 -3.1078 0.3815
H -3.5472 -2.8015 -1.1282
H -4.3294 -1.4740 1.5097
H -5.0046 -2.9699 0.8924
H -5.4760 -1.5091 -1.2924
H -6.5968 -1.5503 0.0398
H -5.8872 0.5524 0.9076
H -6.2167 0.7329 -0.8110
H -3.5194 -0.5667 -2.0033
H -2.1328 0.4414 -1.6181

Rotational constants (GHz): 0.572, 0.135, 0.123

C(=C/[C@]12CCCC[C@@H]1CC2)/c1ccccc1, C16H20

36
C16H20
C -0.7718 0.5722 1.5211
C -0.0933 -0.5139 1.1113
C 0.7049 -0.6997 -0.1571
C -0.2111 -0.7463 -1.3764
C -1.0446 -2.0370 -1.2591
C -0.2264 -3.3253 -1.0684
C 0.7781 -3.2601 0.0958
C 1.5538 -1.9865 -0.1352
C 2.6143 -1.2328 0.6844
C 2.0670 0.0551 0.0034
C -0.9623 1.8954 0.9134
C -1.8781 2.7541 1.5375
C -2.1352 4.0262 1.0453
C -1.4704 4.4789 -0.0886
C -0.5494 3.6465 -0.7154
C -0.2964 2.3715 -0.2245
H -1.2883 0.4678 2.4697
H -0.1364 -1.3581 1.7902
H 0.3975 -0.7701 -2.2855
H -0.8852 0.1078 -1.4464
H -1.7267 -1.9216 -0.4128
H -1.6701 -2.1458 -2.1467
H -0.9120 -4.1636 -0.9350
H 0.3356 -3.5236 -1.9859
H 0.2558 -3.2493 1.0546
H 1.4190 -4.1434 0.0895
H 1.9746 -2.0593 -1.1456
H 3.6592 -1.4915 0.5286
H 2.3940 -1.2260 1.7514
H 2.5490 0.2206 -0.9613
H 2.0654 0.9751 0.5831
H -2.3963 2.4092 2.4229
H -2.8513 4.6618 1.5463
H -1.6662 5.4677 -0.4785
H -0.0224 3.9906 -1.5946
H 0.4259 1.7534 -0.7315

Rotational constants (GHz): 1.186, 0.301, 0.289

C(=C\[C@]12CCCC[C@H]1CC2)/c1ccccc1, C16H20

36
C16H20
C -1.0359 0.1119 0.4172
C -0.3733 0.4365 -0.6989
C 1.0952 0.6813 -0.7855
C 1.7629 -0.3978 -1.6553
C 2.1329 -1.6354 -0.8483
C 3.1534 -1.2646 0.2224
C 2.5551 -0.2688 1.2119
C 1.8884 0.9146 0.5315
C 2.7150 1.9849 -0.2155
C 1.5561 2.0964 -1.2323
C -2.4744 -0.1574 0.5338
C -2.9619 -0.7072 1.7224
C -4.3124 -0.9958 1.8817
C -5.2053 -0.7336 0.8506
C -4.7354 -0.1768 -0.3365
C -3.3875 0.1108 -0.4928
H -0.4748 0.0145 1.3413
H -0.9103 0.5079 -1.6417
H 2.6760 0.0066 -2.1011
H 1.0962 -0.6493 -2.4834
H 2.5352 -2.4045 -1.5089
H 1.2381 -2.0519 -0.3759
H 3.4933 -2.1526 0.7571
H 4.0340 -0.8332 -0.2625
H 3.3178 0.0911 1.9069
H 1.8083 -0.7957 1.8133
H 1.2356 1.4311 1.2387
H 2.9851 2.8800 0.3403
H 3.6125 1.5660 -0.6690
H 1.8030 2.2258 -2.2854
H 0.8380 2.8571 -0.9284
H -2.2694 -0.9131 2.5285
H -4.6654 -1.4226 2.8100
H -6.2565 -0.9538 0.9697
H -5.4248 0.0397 -1.1407
H -3.0449 0.5578 -1.4155

Rotational constants (GHz): 1.179, 0.254, 0.241